Computed reaction thermochemistry (gas phase, 298.15 K, ±0.6 kcal/mol)

reaction                                     ΔH (kcal/mol)  Gibbs energy of reaction (kcal/mol)
O=S1CSC(C2CO2)C1 + O -> C1SCC(C2CO2)S1 + OO  50.9           49.6
CC1(N)CC1F + NC=O -> NC(=O)C1(N)CC1F + C     -11.6          -9.2
CCCC(C)OC + CN -> COC(C)CCCN + C             -4.6           -1.8